Geometry and vibrations, calculated (gas phase, Å, at the energy minimum)

C#CCC(=C)CO/C=C\CCl, C9H11ClO

Harmonic vibrations (cm^-1): 23, 29, 45, 60, 99, 146, 194, 220, 263, 324, 350, 373, 402, 483, 524, 591, 642, 648, 656, 706, 745, 785, 840, 933, 938, 941, 947, 964, 982, 991, 1050, 1090, 1140, 1210, 1247, 1259, 1271, 1292, 1312, 1381, 1390, 1433, 1453, 1470, 1495, 1503, 1708, 1715, 2181, 3030, 3036, 3064, 3104, 3111, 3148, 3161, 3178, 3216, 3243, 3464
Zero-point energy: 4.786 eV
Entropy at 298.15 K (vibrations below 60 cm^-1 counted as 60): 469.1 J/(mol K)
Rotational constants (GHz): 1.151, 0.598, 0.432

22
C#CCC(=C)CO/C=C\CCl C9H11ClO
C 2.300 -2.471 -1.995
C 1.798 -1.462 -1.568
C 1.196 -0.243 -1.040
C 1.408 -0.036 0.440
C 2.025 -0.905 1.239
C 0.867 1.258 0.975
O -0.497 1.463 0.602
C -1.358 0.570 1.154
C -2.558 0.332 0.622
C -3.016 0.975 -0.634
Cl -2.839 -0.151 -2.036
H 2.737 -3.357 -2.382
H 1.595 0.620 -1.580
H 0.122 -0.252 -1.247
H 2.126 -0.703 2.297
H 2.444 -1.822 0.853
H 1.397 2.107 0.547
H 0.966 1.292 2.062
H -1.017 0.076 2.057
H -3.204 -0.377 1.115
H -4.068 1.236 -0.604
H -2.423 1.849 -0.876

Cc1ccc(Cl)cc1CCN[C@@H](B(O)O)c1cc[nH]c1, C14H18BClN2O2

Harmonic vibrations (cm^-1): 15, 18, 34, 43, 73, 84, 94, 117, 125, 150, 174, 201, 218, 239, 278, 298, 317, 325, 348, 365, 383, 445, 455, 466, 495, 522, 567, 595, 604, 634, 644, 660, 686, 719, 730, 746, 765, 784, 789, 811, 823, 827, 863, 868, 899, 904, 914, 963, 981, 1006, 1015, 1040, 1058, 1065, 1076, 1083, 1086, 1091, 1120, 1138, 1150, 1161, 1176, 1201, 1210, 1250, 1282, 1301, 1303, 1308, 1313, 1328, 1347, 1379, 1404, 1418, 1422, 1436, 1466, 1476, 1489, 1494, 1494, 1507, 1525, 1526, 1528, 1597, 1618, 1648, 2995, 3002, 3035, 3042, 3049, 3096, 3097, 3126, 3178, 3190, 3213, 3239, 3252, 3274, 3499, 3690, 3741, 3850
Zero-point energy: 8.441 eV
Entropy at 298.15 K (vibrations below 60 cm^-1 counted as 60): 602.4 J/(mol K)
Rotational constants (GHz): 0.436, 0.154, 0.134

38
Cc1ccc(Cl)cc1CCN[C@@H](B(O)O)c1cc[nH]c1 C14H18BClN2O2
C 0.298 -0.501 -3.067
C -1.120 -0.134 -2.726
C -2.178 -0.801 -3.339
C -3.504 -0.486 -3.063
C -3.768 0.524 -2.152
Cl -5.410 0.943 -1.789
C -2.735 1.207 -1.527
C -1.408 0.886 -1.805
C -0.312 1.602 -1.064
C 0.084 0.838 0.195
N 1.220 1.477 0.847
C 1.612 0.828 2.122
B 0.611 1.321 3.265
O -0.053 2.488 3.086
O 0.428 0.651 4.433
C 1.833 -0.656 2.037
C 3.023 -1.310 1.600
C 2.783 -2.660 1.590
N 1.493 -2.856 2.002
C 0.908 -1.650 2.278
H 0.869 -0.777 -2.181
H 0.817 0.332 -3.544
H 0.318 -1.344 -3.755
H -1.964 -1.587 -4.052
H -4.316 -1.010 -3.545
H -2.966 1.993 -0.820
H 0.566 1.717 -1.703
H -0.639 2.604 -0.786
H 0.280 -0.212 -0.056
H -0.756 0.837 0.895
H 2.007 1.460 0.208
H 2.572 1.285 2.391
H 0.189 2.823 2.212
H 0.920 -0.172 4.440
H 3.953 -0.834 1.335
H 3.418 -3.490 1.339
H 1.046 -3.748 2.096
H -0.119 -1.590 2.599

N#Cc1cncnc1[C@@H](N)CNCc1cc2nccnc2s1, C14H13N7S

Harmonic vibrations (cm^-1): 14, 18, 20, 39, 62, 92, 113, 127, 154, 181, 191, 219, 249, 255, 278, 304, 317, 346, 366, 403, 410, 449, 476, 489, 500, 514, 541, 581, 589, 598, 614, 649, 661, 684, 743, 780, 790, 798, 829, 849, 856, 874, 902, 920, 936, 952, 958, 979, 1016, 1021, 1062, 1095, 1116, 1121, 1135, 1157, 1175, 1181, 1192, 1205, 1224, 1236, 1256, 1263, 1286, 1305, 1322, 1338, 1355, 1371, 1390, 1399, 1422, 1436, 1478, 1479, 1496, 1501, 1510, 1568, 1571, 1589, 1600, 1619, 1670, 2281, 2951, 3041, 3050, 3078, 3093, 3180, 3188, 3198, 3198, 3217, 3498, 3511, 3587
Zero-point energy: 7.247 eV
Entropy at 298.15 K (vibrations below 60 cm^-1 counted as 60): 592.3 J/(mol K)
Rotational constants (GHz): 0.450, 0.135, 0.123

35
N#Cc1cncnc1[C@@H](N)CNCc1cc2nccnc2s1 C14H13N7S
N -0.716 -4.185 2.836
C -0.049 -3.948 1.919
C 0.769 -3.655 0.782
C 0.959 -4.604 -0.220
N 1.701 -4.357 -1.295
C 2.250 -3.144 -1.350
N 2.143 -2.169 -0.447
C 1.402 -2.415 0.633
C 1.234 -1.295 1.636
N 2.356 -0.374 1.694
C -0.030 -0.517 1.270
N -0.263 0.499 2.276
C -1.381 1.378 1.975
C -1.324 2.048 0.628
C -2.214 1.932 -0.390
C -1.819 2.675 -1.548
N -2.479 2.764 -2.710
C -1.889 3.517 -3.633
C -0.671 4.174 -3.422
N 0.000 4.096 -2.273
C -0.590 3.344 -1.353
S 0.046 3.054 0.234
H 0.501 -5.581 -0.145
H 2.850 -2.925 -2.223
H 1.083 -1.722 2.628
H 2.682 -0.185 0.753
H 3.130 -0.787 2.196
H -0.889 -1.193 1.243
H 0.102 -0.109 0.256
H 0.596 1.023 2.396
H -1.435 2.130 2.762
H -2.306 0.799 2.014
H -3.118 1.343 -0.337
H -2.395 3.612 -4.584
H -0.231 4.777 -4.204

Cc1ccc([C@@H]2C[C@H]2OC(F)(F)F)cc1, C11H11F3O

Harmonic vibrations (cm^-1): 23, 26, 35, 47, 93, 120, 166, 223, 269, 318, 346, 392, 403, 413, 444, 474, 525, 531, 606, 638, 650, 684, 720, 734, 814, 825, 832, 848, 908, 923, 961, 980, 983, 1010, 1023, 1041, 1065, 1066, 1104, 1112, 1136, 1177, 1204, 1207, 1224, 1244, 1246, 1273, 1307, 1315, 1342, 1369, 1418, 1430, 1449, 1496, 1499, 1508, 1562, 1622, 1668, 3039, 3105, 3128, 3153, 3165, 3169, 3181, 3182, 3186, 3188, 3250
Zero-point energy: 5.444 eV
Entropy at 298.15 K (vibrations below 60 cm^-1 counted as 60): 491.9 J/(mol K)
Rotational constants (GHz): 1.384, 0.273, 0.259

26
Cc1ccc([C@@H]2C[C@H]2OC(F)(F)F)cc1 C11H11F3O
C 3.443 -2.562 0.131
C 2.126 -1.839 0.141
C 1.500 -1.498 1.338
C 0.299 -0.799 1.346
C -0.318 -0.422 0.154
C -1.585 0.347 0.198
C -2.604 0.289 -0.922
C -1.789 1.511 -0.730
O -2.504 2.638 -0.260
C -1.766 3.530 0.419
F -2.542 4.553 0.726
F -1.262 3.033 1.551
F -0.731 3.984 -0.295
C 0.302 -0.770 -1.047
C 1.505 -1.465 -1.050
H 3.594 -3.112 1.058
H 4.270 -1.859 0.023
H 3.499 -3.266 -0.697
H 1.957 -1.782 2.277
H -0.166 -0.542 2.289
H -2.004 0.486 1.184
H -2.391 -0.332 -1.778
H -3.641 0.355 -0.633
H -1.007 1.753 -1.436
H -0.151 -0.504 -1.993
H 1.965 -1.725 -1.994